Calculated geometry of N#C[C@H](Cl)Cc1ccco1, C7H6ClNO (isolated molecules, Å, at the energy minimum)

16
C7H6ClNO
C -0.867 0.956 -2.153
C -0.814 -0.392 -2.256
C 0.367 0.128 -0.488
H -1.390 1.625 -2.812
H -0.172 -1.785 1.363
H -1.225 -1.097 -2.953
C 1.174 -0.225 0.705
C 0.312 -0.903 1.774
Cl 1.333 -1.464 3.128
N -1.516 0.744 2.670
O -0.066 -0.920 -1.248
C -0.097 1.297 -0.994
C -0.714 0.004 2.290
H 0.078 2.276 -0.586
H 1.971 -0.918 0.438
H 1.625 0.672 1.123

Rotational constants (GHz): 2.382, 0.656, 0.572